Conformers, calculated (gas phase, atoms numbered as in the SMILES, hydrogens last, from a machine-learned potential, ±0.4 kJ/mol)

CS(=O)(=O)COc1cccc(C#N)c1

conformer,shape,ΔE (kJ/mol)
1,C1-S2-C5-O6 56°; S2-C5-O6-C7 97°; C5-O6-C7-C8 -21°,0.0
2,C1-S2-C5-O6 56°; S2-C5-O6-C7 99°; C5-O6-C7-C8 -27°,0.0
3,C1-S2-C5-O6 55°; S2-C5-O6-C7 96°; C5-O6-C7-C8 160°,1.7

CCC[P@@](C)[C@@H]1NCCc2ncncc21

conformer,shape,ΔE (kJ/mol)
1,C1-C2-C3-P4 -177°; C2-C3-P4-C5 -170°; C3-P4-C6-N7 -44°,0.0
2,C1-C2-C3-P4 -66°; C2-C3-P4-C5 -169°; C3-P4-C6-N7 -44°,2.3
3,C1-C2-C3-P4 67°; C2-C3-P4-C5 81°; C3-P4-C6-N7 -48°,3.4
4,C1-C2-C3-P4 179°; C2-C3-P4-C5 74°; C3-P4-C6-N7 -48°,5.2
5,C1-C2-C3-P4 74°; C2-C3-P4-C5 175°; C3-P4-C6-N7 -40°,5.2

COC(=O)c1cccc(C)c1[Si](C)(C)C

conformer,shape,ΔE (kJ/mol)
1,C1-O2-C3-O4 1°; O2-C3-C5-C6 41°; C9-C11-Si12-C13 -31°,0.0
2,C1-O2-C3-O4 1°; O2-C3-C5-C6 -132°; C9-C11-Si12-C13 -32°,3.1

CN(CC(=O)O)C(=O)CS

conformer,shape,ΔE (kJ/mol)
1,C1-N2-C3-C4 -93°; N2-C3-C4-O5 115°; C3-C4-O6-H16 1°; C1-N2-C7-O8 169°; N2-C7-C9-S10 87°; hydrogen bond O6-H···O8 1.77 Å,0.0
2,C1-N2-C3-C4 79°; N2-C3-C4-O5 -4°; C3-C4-O6-H16 180°; C1-N2-C7-O8 -170°; N2-C7-C9-S10 76°,0.3
3,C1-N2-C3-C4 81°; N2-C3-C4-O5 -4°; C3-C4-O6-H16 -180°; C1-N2-C7-O8 -164°; N2-C7-C9-S10 -80°,1.0
4,C1-N2-C3-C4 95°; N2-C3-C4-O5 -115°; C3-C4-O6-H16 0°; C1-N2-C7-O8 -173°; N2-C7-C9-S10 75°; hydrogen bond O6-H···O8 1.77 Å,2.1
5,C1-N2-C3-C4 -79°; N2-C3-C4-O5 5°; C3-C4-O6-H16 -180°; C1-N2-C7-O8 164°; N2-C7-C9-S10 -170°,2.7

CC[C@@H](Cl)CCN

conformer,shape,ΔE (kJ/mol)
1,C1-C2-C3-Cl4 -66°; C2-C3-C5-C6 167°; C3-C5-C6-N7 -63°; C5-C6-N7-H18 168°,0.0
2,C1-C2-C3-Cl4 172°; C2-C3-C5-C6 -178°; C3-C5-C6-N7 -54°; C5-C6-N7-H18 80°,0.4
3,C1-C2-C3-Cl4 63°; C2-C3-C5-C6 -179°; C3-C5-C6-N7 -56°; C5-C6-N7-H18 68°,0.5
4,C1-C2-C3-Cl4 61°; C2-C3-C5-C6 62°; C3-C5-C6-N7 56°; C5-C6-N7-H18 -179°,1.1
5,C1-C2-C3-Cl4 -67°; C2-C3-C5-C6 170°; C3-C5-C6-N7 -178°; C5-C6-N7-H18 -68°,3.6

CSC=C=CB(O)O

conformer,shape,ΔE (kJ/mol)
1,C1-S2-C3-C4 136°; C4-C5-B6-O7 179°; C5-B6-O7-H14 180°; C5-B6-O8-H15 -1°,0.0
2,C1-S2-C3-C4 140°; C4-C5-B6-O7 -178°; C5-B6-O7-H14 -180°; C5-B6-O8-H15 1°,0.5